Conformers, computed (isolated molecules, atoms numbered as in the SMILES, hydrogens last, ±0.1 kcal/mol):

COc1ccc(/C=N/Cc2ccccc2)cc1

| conformer | shape | ΔE (kcal/mol) |
| --- | --- | --- |
| 1 | C1-O2-C3-C4 0°; C5-C6-C7-N8 -179°; C7-N8-C9-C10 -120°; N8-C9-C10-C11 -159° | 0.00 |
| 2 | C1-O2-C3-C4 -1°; C5-C6-C7-N8 178°; C7-N8-C9-C10 119°; N8-C9-C10-C11 -7° | 0.04 |
| 3 | C1-O2-C3-C4 0°; C5-C6-C7-N8 180°; C7-N8-C9-C10 121°; N8-C9-C10-C11 49° | 0.05 |
| 4 | C1-O2-C3-C4 179°; C5-C6-C7-N8 0°; C7-N8-C9-C10 117°; N8-C9-C10-C11 -115° | 0.11 |
| 5 | C1-O2-C3-C4 1°; C5-C6-C7-N8 0°; C7-N8-C9-C10 -122°; N8-C9-C10-C11 132° | 0.20 |

COc1ccc(/C=N\Cc2ccccc2)cc1

| conformer | shape | ΔE (kcal/mol) |
| --- | --- | --- |
| 1 | C1-O2-C3-C4 180°; C5-C6-C7-N8 -142°; C7-N8-C9-C10 -102°; N8-C9-C10-C11 154° | 0.00 |
| 2 | C1-O2-C3-C4 0°; C5-C6-C7-N8 -141°; C7-N8-C9-C10 -105°; N8-C9-C10-C11 -29° | 0.10 |
| 3 | C1-O2-C3-C4 -179°; C5-C6-C7-N8 -146°; C7-N8-C9-C10 148°; N8-C9-C10-C11 31° | 0.67 |
| 4 | C1-O2-C3-C4 -179°; C5-C6-C7-N8 -39°; C7-N8-C9-C10 -147°; N8-C9-C10-C11 144° | 0.70 |
| 5 | C1-O2-C3-C4 -1°; C5-C6-C7-N8 36°; C7-N8-C9-C10 148°; N8-C9-C10-C11 -21° | 0.93 |

COc1ccc(C/N=C\Br)cc1

| conformer | shape | ΔE (kcal/mol) |
| --- | --- | --- |
| 1 | C1-O2-C3-C4 -179°; C5-C6-C7-N8 -74°; C6-C7-N8-C9 -100° | 0.00 |
| 2 | C1-O2-C3-C4 -179°; C5-C6-C7-N8 -38°; C6-C7-N8-C9 -160° | 0.59 |
| 3 | C1-O2-C3-C4 179°; C5-C6-C7-N8 -160°; C6-C7-N8-C9 171° | 0.61 |

COc1ccc(C/N=C\C(N)=O)cc1

| conformer | shape | ΔE (kcal/mol) |
| --- | --- | --- |
| 1 | C1-O2-C3-C4 -179°; C5-C6-C7-N8 -144°; C6-C7-N8-C9 99°; N8-C9-C10-N11 -55°; C9-C10-N11-H23 -178° | 0.00 |
| 2 | C1-O2-C3-C4 2°; C5-C6-C7-N8 148°; C6-C7-N8-C9 -97°; N8-C9-C10-N11 52°; C9-C10-N11-H23 177° | 0.05 |
| 3 | C1-O2-C3-C4 -179°; C5-C6-C7-N8 -76°; C6-C7-N8-C9 -105°; N8-C9-C10-N11 -160°; C9-C10-N11-H23 4° | 0.15 |
| 4 | C1-O2-C3-C4 -1°; C5-C6-C7-N8 -81°; C6-C7-N8-C9 -106°; N8-C9-C10-N11 -157°; C9-C10-N11-H23 177° | 0.27 |

COc1ccc(C/N=C/[C@H]2CO2)cc1

| conformer | shape | ΔE (kcal/mol) |
| --- | --- | --- |
| 1 | C1-O2-C3-C4 179°; C5-C6-C7-N8 -113°; C6-C7-N8-C9 116°; N8-C9-C10-C11 147° | 0.00 |
| 2 | C1-O2-C3-C4 0°; C5-C6-C7-N8 -48°; C6-C7-N8-C9 -123°; N8-C9-C10-C11 147° | 0.14 |
| 3 | C1-O2-C3-C4 179°; C5-C6-C7-N8 54°; C6-C7-N8-C9 -118°; N8-C9-C10-C11 148° | 0.14 |
| 4 | C1-O2-C3-C4 -180°; C5-C6-C7-N8 -113°; C6-C7-N8-C9 -117°; N8-C9-C10-C11 148° | 0.19 |
| 5 | C1-O2-C3-C4 1°; C5-C6-C7-N8 -43°; C6-C7-N8-C9 -63°; N8-C9-C10-C11 150° | 2.25 |

COc1ccc(C/N=C\[C@H]2CO2)cc1

| conformer | shape | ΔE (kcal/mol) |
| --- | --- | --- |
| 1 | C1-O2-C3-C4 1°; C5-C6-C7-N8 133°; C6-C7-N8-C9 -71°; N8-C9-C10-C11 131° | 0.00 |
| 2 | C1-O2-C3-C4 -179°; C5-C6-C7-N8 -133°; C6-C7-N8-C9 89°; N8-C9-C10-C11 128° | 0.53 |
| 3 | C1-O2-C3-C4 0°; C5-C6-C7-N8 -36°; C6-C7-N8-C9 -156°; N8-C9-C10-C11 131° | 0.70 |
| 4 | C1-O2-C3-C4 -1°; C5-C6-C7-N8 -164°; C6-C7-N8-C9 -163°; N8-C9-C10-C11 130° | 1.05 |
| 5 | C1-O2-C3-C4 0°; C5-C6-C7-N8 -112°; C6-C7-N8-C9 103°; N8-C9-C10-C11 -85° | 1.63 |